Calculated positions (Å), displacements from the relaxed shape (Å), forces (eV/Å, ±0.009) and work on the way back, half of force times distance (eV), a distorted molecule. Atoms in the order of the SMILES, hydrogens last

**C[C@H](CCC#N)OC(=O)Cc1ccc(F)cc1**

atom,x (Å),y (Å),z (Å),dx (Å),dy (Å),dz (Å),Fx (eV/Å),Fy (eV/Å),Fz (eV/Å),work (eV)
C1,1.904,1.831,3.037,0.028,0.012,-0.011,-8.544,0.366,4.494,0.142
C2,0.696,1.614,2.055,0.027,0.059,-0.121,-1.735,-1.759,5.420,0.403
C3,-0.638,1.291,3.045,-0.042,-0.101,0.044,0.540,6.515,-2.860,0.403
C4,-1.974,1.067,2.289,-0.102,-0.074,0.101,10.888,-0.039,-9.718,1.045
C5,-1.805,-0.207,1.661,0.166,0.020,-0.018,-5.732,-11.095,-4.116,0.550
N6,-2.187,-1.395,1.151,-0.137,-0.083,-0.136,3.691,9.709,4.134,0.937
O7,0.867,0.332,1.456,-0.073,-0.001,-0.002,1.839,0.244,2.449,0.070
C8,0.564,0.277,0.246,0.018,-0.001,0.079,-3.498,1.043,-7.806,0.340
O9,-0.015,1.197,-0.425,-0.008,0.018,-0.019,1.956,-2.318,2.258,0.050
C10,0.822,-1.136,-0.436,-0.079,-0.068,-0.020,5.045,4.740,1.975,0.380
C11,0.469,-1.278,-1.791,0.083,-0.014,0.020,-4.161,-0.998,-5.854,0.224
C12,-0.802,-1.870,-2.131,0.069,-0.043,-0.110,-0.104,-0.192,4.988,0.274
C13,-1.309,-1.966,-3.391,0.057,0.040,-0.083,-5.343,-2.426,-0.202,0.192
C14,-0.540,-1.583,-4.378,0.044,0.026,-0.001,-2.123,-0.423,-5.228,0.050
F15,-1.226,-1.756,-5.819,-0.173,0.027,-0.193,2.466,0.643,3.835,0.575
C16,0.692,-1.027,-4.204,0.027,0.016,0.003,-2.479,-0.910,-7.480,0.052
C17,1.098,-0.791,-3.043,-0.045,0.083,-0.130,4.963,1.070,10.949,0.779
H18,2.683,1.865,2.557,-0.086,-0.065,0.120,8.220,0.943,-5.148,0.693
H19,2.073,0.995,3.736,0.042,0.001,-0.005,-0.786,0.230,-0.183,0.016
H20,1.731,2.785,3.632,-0.001,0.051,0.011,0.291,-1.225,-0.795,0.036
H21,0.470,2.365,1.340,-0.064,0.015,-0.104,0.124,0.536,-0.520,-0.027
H22,-0.842,2.252,3.651,-0.105,-0.062,0.084,0.648,-1.294,-0.754,0.026
H23,-0.387,0.579,3.701,0.066,-0.007,-0.022,0.889,-2.940,2.197,-0.015
H24,-2.583,1.314,2.902,0.163,-0.001,0.088,-8.672,1.927,6.792,0.409
H25,-1.902,1.824,1.306,0.024,0.004,-0.032,-0.586,-1.557,2.656,0.053
H26,1.965,-1.134,-0.284,-0.022,0.027,0.094,-1.215,-0.374,-0.468,0.014
H27,0.510,-1.712,0.332,0.013,0.107,0.071,-1.610,-2.898,1.602,0.109
H28,-1.505,-2.239,-1.249,-0.036,-0.114,-0.079,1.675,0.803,-1.831,0.004
H29,-2.442,-2.418,-3.633,-0.106,0.027,-0.147,3.370,1.301,0.821,0.221
H30,1.154,-0.808,-5.127,-0.088,-0.061,-0.056,1.056,0.613,-0.553,0.050
H31,2.106,-0.351,-2.776,-0.013,0.079,-0.014,-1.072,-0.236,-1.052,-0.005

Sum of the work: 8.047 eV. Energy above the relaxed shape: 8.288 eV